Distorted molecules, calculated positions (Å) and forces (eV/Å, ±0.009). Atoms in the order of the SMILES, hydrogens last

## C=C[C@@H](CF)OC/C=C\[S@@](C)=O

Energy above the relaxed shape: 0.368 eV

atom x y z Fx Fy Fz
C1 -1.128 -1.996 -1.250 -0.035 -0.006 -0.045
C2 -0.136 -2.293 -0.415 0.043 -0.009 0.031
C3 0.337 -1.377 0.673 0.034 -0.025 0.033
C4 0.269 -2.050 2.022 -0.020 -0.004 0.002
F5 0.493 -1.122 3.023 0.008 -0.010 -0.010
O6 1.695 -1.017 0.462 -0.115 -0.066 0.065
C7 1.848 0.036 -0.480 -5.842 0.332 1.807
C8 1.599 1.361 0.179 -0.061 -0.022 0.022
C9 0.630 2.228 -0.110 -0.041 0.063 0.012
S10 -0.557 1.985 -1.411 -0.013 0.001 0.000
C11 -1.993 2.253 -0.362 -0.015 -0.006 -0.033
O12 -0.474 3.163 -2.305 0.010 0.006 0.004
H13 -1.658 -1.055 -1.180 -0.005 0.006 0.005
H14 -1.432 -2.678 -2.032 -0.001 0.006 0.013
H15 0.403 -3.229 -0.513 0.003 0.002 -0.004
H16 -0.292 -0.480 0.707 -0.006 0.011 -0.003
H17 -0.717 -2.486 2.178 0.009 0.005 0.001
H18 1.036 -2.821 2.095 -0.004 0.004 0.002
H19 2.759 -0.007 -0.772 6.096 -0.307 -1.944
H20 1.198 -0.117 -1.343 -0.074 0.013 0.030
H21 2.279 1.603 0.989 0.006 0.009 -0.004
H22 0.537 3.181 0.401 0.004 -0.003 -0.010
H23 -2.867 2.205 -1.008 0.022 -0.003 0.013
H24 -2.039 1.480 0.404 -0.001 -0.005 0.008
H25 -1.912 3.242 0.084 -0.003 0.008 0.009

## [O-][N+]#CS

Energy above the relaxed shape: 1.316 eV

atom x y z Fx Fy Fz
O1 -0.018 -1.007 2.168 0.146 -0.227 -1.702
N2 0.025 -0.629 0.987 -0.376 -2.240 7.559
C3 0.042 -0.026 0.038 -0.652 1.908 3.348
S4 0.155 0.197 -1.427 1.261 -1.113 -9.923
H5 -0.026 1.421 -1.808 -0.382 1.672 0.718